# Bond strengths (calculated, gas phase, 298.15 K, some bonds left out, from a machine-learned potential, ±0.5 kcal/mol)

## COC(=O)C=NC(=O)CN

bond: radicals formed | bond dissociation enthalpy (kcal/mol)
C-C: CO[C]=O + [CH]=NC(=O)CN | 90.2
C-N: COC(=O)C=[N] + NC[C]=O | 76.7
C-C: COC(=O)C=N[C]=O + [CH2]N | 55.3
C-N: [CH2]C(=O)N=CC(=O)OC + amino radical ([NH2]) | 82.8
C-H: [CH2]OC(=O)C=NC(=O)CN + hydrogen atom ([H]) | 99.9
C-H: COC(=O)[C]=NC(=O)CN + hydrogen atom ([H]) | 99.0
C-H: COC(=O)C=NC(=O)[CH]N + hydrogen atom ([H]) | 76.0
N-H: COC(=O)C=NC(=O)C[NH] + hydrogen atom ([H]) | 101.1

## O=C(O)CC=NCCl

C-O: O=[C]CC=NCCl + hydroxyl radical ([OH]) | 109.7
C-C: O=[C]O + [CH2]C=NCCl | 78.0
C-C: [CH2]C(=O)O + [CH]=NCCl | 87.0
C-N: [N]=CCC(=O)O + [CH2]Cl | 73.4
C-Cl: [CH2]N=CCC(=O)O + chlorine atom ([Cl]) | 71.6
O-H: [O]C(=O)CC=NCCl + hydrogen atom ([H]) | 111.0
C-H: O=C(O)[CH]C=NCCl + hydrogen atom ([H]) | 86.9
C-H: O=C(O)C[C]=NCCl + hydrogen atom ([H]) | 99.5
C-H: O=C(O)CC=N[CH]Cl + hydrogen atom ([H]) | 85.1

## c1ncc2cnc3cnnnc3c2n1

C-H: [c]1ncc2cnc3cnnnc3c2n1 + hydrogen atom ([H]) | 109.7
C-H: [c]1ncnc2c1cnc1cnnnc12 + hydrogen atom ([H]) | 106.3
C-H: [c]1nc2cnnnc2c2ncncc12 + hydrogen atom ([H]) | 106.4
C-H: [c]1nnnc2c1ncc1cncnc12 + hydrogen atom ([H]) | 107.0

## CS(=O)(=O)c1cccc(NC(=O)CCl)c1

C-S: methyl radical ([CH3]) + O=C(CCl)Nc1cccc([S](=O)=O)c1 | 72.0
C-S: C[S](=O)=O + O=C(CCl)Nc1c[c]ccc1 | 82.8
C-N: CS(=O)(=O)c1c[c]ccc1 + [NH]C(=O)CCl | 113.5
C-N: CS(=O)(=O)c1cccc([NH])c1 + O=[C]CCl | 86.5
C-C: CS(=O)(=O)c1cccc(N[C]=O)c1 + [CH2]Cl | 85.6
C-Cl: [CH2]C(=O)Nc1cccc(S(C)(=O)=O)c1 + chlorine atom ([Cl]) | 80.0
C-H: [CH2]S(=O)(=O)c1cccc(NC(=O)CCl)c1 + hydrogen atom ([H]) | 104.3
C-H: CS(=O)(=O)c1[c]ccc(NC(=O)CCl)c1 + hydrogen atom ([H]) | 115.1
C-H: CS(=O)(=O)c1c[c]cc(NC(=O)CCl)c1 + hydrogen atom ([H]) | 113.2
C-H: CS(=O)(=O)c1cc[c]c(NC(=O)CCl)c1 + hydrogen atom ([H]) | 113.6
N-H: CS(=O)(=O)c1cccc([N]C(=O)CCl)c1 + hydrogen atom ([H]) | 100.2
C-H: CS(=O)(=O)c1cccc(NC(=O)[CH]Cl)c1 + hydrogen atom ([H]) | 92.8
C-H: CS(=O)(=O)c1[c]c(NC(=O)CCl)ccc1 + hydrogen atom ([H]) | 114.4

## CC(=O)OCOC(=O)C(O)S

C-C: methyl radical ([CH3]) + O=[C]OCOC(=O)C(O)S | 96.3
C-O: acetyl radical (C[C]=O) + [O]COC(=O)C(O)S | 97.0
C-O: CC([O])=O + [CH2]OC(=O)C(O)S | 90.2
C-O: CC(=O)OC[O] + O=[C]C(O)S | 97.7
C-C: CC(=O)OCO[C]=O + O[CH]S | 85.5
C-O: CC(=O)OCOC(=O)[CH]S + hydroxyl radical ([OH]) | 80.8
C-S: CC(=O)OCOC(=O)[CH]O + sulfanyl radical ([SH]) | 59.8
C-H: [CH2]C(=O)OCOC(=O)C(O)S + hydrogen atom ([H]) | 98.7
C-H: CC(=O)O[CH]OC(=O)C(O)S + hydrogen atom ([H]) | 102.7
C-H: CC(=O)OCOC(=O)[C](O)S + hydrogen atom ([H]) | 82.8
O-H: CC(=O)OCOC(=O)C([O])S + hydrogen atom ([H]) | 106.7
S-H: CC(=O)OCOC(=O)C(O)[S] + hydrogen atom ([H]) | 88.6

## Clc1c[nH]c2cc(C3CC3)ccc12

C-Cl: chlorine atom ([Cl]) + [c]1c[nH]c2cc(C3CC3)ccc12 | 102.1
C-C: Clc1c[nH]c2c[c]ccc12 + [CH]1CC1 | 112.7
C-H: Clc1[c][nH]c2cc(C3CC3)ccc12 + hydrogen atom ([H]) | 120.8
N-H: ClC1=C[N]c2cc(C3CC3)ccc21 + hydrogen atom ([H]) | 87.4
C-H: Clc1c[nH]c2[c]c(C3CC3)ccc12 + hydrogen atom ([H]) | 113.5
C-H: Clc1c[nH]c2cc([C]3CC3)ccc12 + hydrogen atom ([H]) | 96.7
C-H: Clc1c[nH]c2cc(C3[CH]C3)ccc12 + hydrogen atom ([H]) | 108.0
C-H: Clc1c[nH]c2cc(C3CC3)[c]cc12 + hydrogen atom ([H]) | 112.5
C-H: Clc1c[nH]c2cc(C3CC3)c[c]c12 + hydrogen atom ([H]) | 113.9

## CN(C)N1CCC(Br)C1

C-N: methyl radical ([CH3]) + C[N]N1CCC(Br)C1 | 62.7
N-N: C[N]C + BrC1CC[N]C1 | 53.7
C-Br: CN(C)N1C[CH]CC1 + bromine atom ([Br]) | 69.0
C-H: [CH2]N(C)N1CCC(Br)C1 + hydrogen atom ([H]) | 93.3
C-H: CN(C)N1[CH]CC(Br)C1 + hydrogen atom ([H]) | 90.8
C-H: CN(C)N1C[CH]C(Br)C1 + hydrogen atom ([H]) | 95.4
C-H: CN(C)N1CC[C](Br)C1 + hydrogen atom ([H]) | 96.8

## NC(=O)CNC(=O)NCC=O

C-N: amino radical ([NH2]) + O=[C]CNC(=O)NCC=O | 101.0
C-C: N[C]=O + [CH2]NC(=O)NCC=O | 82.8
C-N: [CH2]C(N)=O + [NH]C(=O)NCC=O | 89.9
C-N: [NH]CC(N)=O + O=[C]NCC=O | 94.6
C-N: NC(=O)CN[C]=O + [NH]CC=O | 96.4
C-N: [NH]C(=O)NCC(N)=O + [CH2]C=O | 85.0
C-C: [CH2]NC(=O)NCC(N)=O + formyl radical ([CH]=O) | 78.0
N-H: [NH]C(=O)CNC(=O)NCC=O + hydrogen atom ([H]) | 114.5
C-H: NC(=O)[CH]NC(=O)NCC=O + hydrogen atom ([H]) | 84.4
N-H: NC(=O)C[N]C(=O)NCC=O + hydrogen atom ([H]) | 103.4
N-H: NC(=O)CNC(=O)[N]CC=O + hydrogen atom ([H]) | 105.0
C-H: NC(=O)CNC(=O)N[CH]C=O + hydrogen atom ([H]) | 78.8
C-H: NC(=O)CNC(=O)NC[C]=O + hydrogen atom ([H]) | 91.0